## Computed acidities of CSc1cc(C(=O)O)on1 (isolated molecules, 298.15 K, ±0.5 kcal/mol)

ion formed: atom, deprotonation enthalpy (kcal/mol)
- CSc1cc(C(=O)[O-])on1: O, 329.9